Reaction energies, calculated (isolated molecules, 298.15 K, from a machine-learned potential, ±0.7 kcal/mol):

reaction	type	reaction enthalpy (kcal/mol)
CC(=O)NCOC(=O)c1cccc(S(C)(=O)=O)c1 + ClCl → CC(=O)NCOC(=O)c1cccc(S(C)(=O)=O)c1Cl + Cl	chlorination of the aromatic ring	-20.3
CC(=O)NCOC(=O)c1cccc(S(C)(=O)=O)c1 + O → CC(=O)O + CS(=O)(=O)c1cccc(C(=O)OCN)c1	hydrolysis of the C(=O)-N bond	3.9
CC(=O)NCOC(=O)c1cccc(S(C)(=O)=O)c1 + O[N+](=O)[O-] → CC(=O)NCOC(=O)c1ccc([N+](=O)[O-])c(S(C)(=O)=O)c1 + O	nitration of the aromatic ring with nitric acid	-21.5
CC(=O)NCOC(=O)c1cccc(S(C)(=O)=O)c1 + ClCl → CC(=O)NCOC(=O)c1cc(Cl)cc(S(C)(=O)=O)c1 + Cl	chlorination of the aromatic ring	-27.7
C#Cc1ccnc(C(=O)OC)n1 + C → C#C + COC(=O)c1nccc(C)n1	exchange of groups with methane	2.9
C#Cc1ccnc(C(=O)OC)n1 + C → C#Cc1ccnc(C)n1 + COC=O	exchange of groups with methane	-0.3
C#Cc1ccnc(C(=O)OC)n1 + O[N+](=O)[O-] → C#Cc1cc([N+](=O)[O-])nc(C(=O)OC)n1 + O	nitration of the aromatic ring with nitric acid	-25.2
C#Cc1ccnc(C(=O)OC)n1 + O → C#Cc1ccnc(C(=O)O)n1 + CO	hydrolysis of the C(=O)-O bond	2.8
C=CC=C=Cc1ccc([N+](=O)[O-])cc1 + C → C=C=CC=C + Cc1ccc([N+](=O)[O-])cc1	exchange of groups with methane	6.7
C=CC=C=Cc1ccc([N+](=O)[O-])cc1 + ClCl → C=CC=C=Cc1ccc([N+](=O)[O-])cc1Cl + Cl	chlorination of the aromatic ring	-27.6
C=CC=C=Cc1ccc([N+](=O)[O-])cc1 + Cl → CC(Cl)C=C=Cc1ccc([N+](=O)[O-])cc1	addition of hydrogen chloride to the C=C bond	-13.3
C=CC=C=Cc1ccc([N+](=O)[O-])cc1 + Cl → C=CC=C(Cl)Cc1ccc([N+](=O)[O-])cc1	addition of hydrogen chloride to the C=C bond	-24.2
CCc1c[nH]c2ccccc12 + ClCl → CCc1c[nH]c2cccc(Cl)c12 + Cl	chlorination of the aromatic ring	-29.5
CCc1c[nH]c2ccccc12 + O[N+](=O)[O-] → CCc1c[nH]c2ccc([N+](=O)[O-])cc12 + O	nitration of the aromatic ring with nitric acid	-32.8
CCc1c[nH]c2ccccc12 + C → CC + Cc1c[nH]c2ccccc12	exchange of groups with methane	2.4
CCc1c[nH]c2ccccc12 + O[N+](=O)[O-] → CCc1c[nH]c2cccc([N+](=O)[O-])c12 + O	nitration of the aromatic ring with nitric acid	-28.8
C=CCN(C)C(=O)CO + O → CN(CCCO)C(=O)CO	addition of water to the C=C bond	-12.3
C=CCN(C)C(=O)CO + Cl → CC(Cl)CN(C)C(=O)CO	addition of hydrogen chloride to the C=C bond	-18.3
C=CCN(C)C(=O)CO + BrBr → CN(CC(Br)CBr)C(=O)CO	addition of bromine to the C=C bond	-29.0
C=CCN(C)C(=O)CO → C=CCN(C)C(=O)C=O + [H][H]	loss of hydrogen from the alcohol	24.7
NCOC(=O)C(O)C=O + CN → CN=CC(O)C(=O)OCN + O	imine formation with methylamine	-5.9
NCOC(=O)C(O)C=O + C#N → N#CC(O)C(O)C(=O)OCN	addition of hydrogen cyanide to the carbonyl group	-16.1
NCOC(=O)C(O)C=O + O → NCO + O=CC(O)C(=O)O	hydrolysis of the C(=O)-O bond	2.7
NCOC(=O)C(O)C=O + OO → NCOC(=O)C(O)C(=O)O + O	oxidation of the C(=O)-H group with hydrogen peroxide	-87.8
O=C(CO)C(O)c1ccc(F)cc1 → O=C(CO)C(=O)c1ccc(F)cc1 + [H][H]	loss of hydrogen from the alcohol	18.7
O=C(CO)C(O)c1ccc(F)cc1 + C → CC(O)c1ccc(F)cc1 + O=CCO	exchange of groups with methane	9.1
O=C(CO)C(O)c1ccc(F)cc1 + CO → COC(O)(CO)C(O)c1ccc(F)cc1	addition of methanol to the carbonyl group	-8.7
O=C(CO)C(O)c1ccc(F)cc1 → O=CC(=O)C(O)c1ccc(F)cc1 + [H][H]	loss of hydrogen from the alcohol	24.6
COc1cccnc1CN + O[N+](=O)[O-] → COc1ccc([N+](=O)[O-])nc1CN + O	nitration of the aromatic ring with nitric acid	-30.3
COc1cccnc1CN + ClCl → COc1cccnc1C(N)Cl + Cl	chlorination of a saturated carbon	-34.8
COc1cccnc1CN + C → CN + COc1cccnc1C	exchange of groups with methane	4.1
COc1cccnc1CN + ClCl → COc1c(Cl)ccnc1CN + Cl	chlorination of the aromatic ring	-26.0